Geometry, computed (isolated molecules, Å, at the energy minimum)

45
C12H25N3O4S
H -0.701 0.064 -4.379
C -0.243 0.911 2.662
H -0.011 -1.993 -0.301
H -3.304 -1.233 -0.319
H -2.784 1.375 3.241
S 1.156 -1.280 1.488
H 2.972 -0.961 -0.948
H 1.470 -0.182 3.442
H -2.946 -2.491 0.890
H 1.821 0.852 2.037
C 1.344 1.883 -2.481
C -0.163 -0.537 -2.394
O 2.540 -1.573 1.251
C 0.124 0.213 -3.684
O 0.353 -2.288 2.145
O -3.208 0.738 1.445
H 0.336 2.169 -4.228
C 1.110 1.192 -1.137
H 3.053 1.118 -0.498
C -3.427 -1.530 0.721
H 2.311 1.550 -2.890
C 2.200 -1.046 -1.708
H -0.634 1.267 1.708
O -2.263 1.033 3.983
H -0.030 1.798 3.260
N 2.167 1.482 -0.172
H -1.127 -0.188 -2.016
H -0.251 -1.607 -2.597
C 0.912 -0.326 -1.303
C -2.878 -0.437 1.600
H -0.619 -0.437 0.235
H 0.176 1.597 -0.735
H -0.895 -0.412 4.232
H 2.281 2.484 -0.082
H 1.032 -0.184 -4.160
N 0.230 1.632 -3.379
C -1.341 0.151 3.412
C 1.088 0.190 2.488
C 0.289 -0.971 -0.053
H 2.584 -0.666 -2.653
H -1.628 -1.750 2.535
H 2.000 -2.110 -1.836
N -2.021 -0.823 2.566
H 1.418 2.957 -2.303
H -4.494 -1.626 0.914
SMILES: CC(=O)N[C@H](O)CCS(=O)(=O)C[C@@]1(C)CCNC[C@@H]1N

25
C7H14N2O2
H 1.385 0.602 0.628
H 1.119 2.588 1.514
H -0.448 3.118 2.130
H -2.333 1.716 1.958
C -0.037 -1.736 -0.724
H 3.025 -1.473 -2.075
O 0.058 0.593 -0.917
O 1.606 -3.374 -1.317
C -1.854 1.125 1.180
H -0.691 -2.604 -0.747
C 0.111 -1.162 0.693
H -2.224 0.106 1.261
H 0.936 -1.608 1.243
N 2.144 -1.207 -1.676
H -0.797 -1.335 1.265
C 0.337 0.341 0.488
H -2.151 1.531 0.205
H -1.700 -0.465 -1.259
C 0.045 2.556 1.339
H -0.171 3.041 0.380
C 1.302 -2.196 -1.277
H 1.841 -0.248 -1.689
H -0.463 -0.546 -2.530
C -0.626 -0.536 -1.454
N -0.414 1.174 1.380
SMILES: CN(C)[C@H]1C[C@H](C(N)=O)CO1

25
C7H14N2O2
H -1.414 -0.037 -2.573
H 1.970 1.065 -1.043
H 1.288 -0.430 -2.740
C 0.756 0.439 2.300
H 1.718 0.058 1.967
H 1.842 -0.378 -0.041
N -0.185 -2.194 -0.404
N -0.264 0.250 1.276
H 0.464 -0.108 3.194
C 0.215 -1.858 -1.652
C -1.542 0.742 1.787
H -1.491 1.811 2.037
C 0.112 0.967 0.058
H 0.874 1.499 2.567
H -0.297 1.335 -2.741
H -0.307 -1.496 0.325
C 0.637 -0.413 -1.869
H 0.332 2.018 0.307
O -0.987 0.937 -0.831
O 0.229 -2.647 -2.582
H -1.792 0.187 2.689
H -0.549 -3.122 -0.283
C -0.574 0.482 -2.116
H -2.319 0.592 1.046
C 1.284 0.301 -0.679
SMILES: CN(C)[C@H]1C[C@@H](C(N)=O)CO1

20
C7H9N3S
C 0.965 1.160 0.018
C -1.166 -1.380 0.164
C 0.983 -0.082 0.692
H 0.129 -1.559 1.877
C -1.414 0.679 -1.334
C -2.105 -0.382 -0.497
N 3.287 -0.081 0.609
H -0.726 0.233 -2.054
H -0.570 -1.893 -0.594
H -2.717 0.105 0.265
H 4.152 1.623 -0.118
N 2.144 -0.681 0.942
C -0.237 -0.772 1.219
N 2.095 1.792 -0.248
H -1.770 -2.144 0.654
H -2.151 1.248 -1.901
C 3.210 1.132 0.083
H -2.787 -0.926 -1.155
H -0.803 -0.059 1.824
S -0.518 1.986 -0.446
SMILES: c1nnc2c(n1)SCCCC2